## Enthalpies of isomers of C8H16S, computed (isolated molecules, 298.15 K, machine-learned potential, ±0.8 kJ/mol)

isomer: enthalpy above the lowest of these (kJ/mol)
CSC/C=C\C(C)(C)C: 19
CSC/C=C/C(C)(C)C: 0